## Acidities, computed (gas phase, 298.15 K, ±2 kJ/mol)

### NCN1CCC(C2CC2)CC1

ion formed: atom | deprotonation enthalpy (kJ/mol)
[NH-]CN1CCC(C2CC2)CC1: N | 1632

### NCN1CCC(CO)CC1

NCN1CCC(C[O-])CC1: O | 1560
[NH-]CN1CCC(CO)CC1: N | 1622

### NCN1CCC(Cl)CC1

[NH-]CN1CCC(Cl)CC1: N | 1610

### NCN1CCC(N)CC1

[NH-]CN1CCC(N)CC1: N | 1627
[NH-]C1CCN(CN)CC1: N | 1637

### NCN1CCC(O)CC1

NCN1CCC([O-])CC1: O | 1557
[NH-]CN1CCC(O)CC1: N | 1622

### NCN1CCC(S)CC1

NCN1CCC([S-])CC1: S | 1463
[NH-]CN1CCC(S)CC1: N | 1617